**Acidities (calculated, isolated molecules, 298.15 K, ±2 kJ/mol)**

C=Cc1cccc(C=CCCN)c1

ion formed: atom, deprotonation enthalpy (kJ/mol)
C=Cc1cccc(C=CCC[NH-])c1: N, 1624.6

C=Cc1cccc(C=CCCO)c1

C=Cc1cccc(C=CCC[O-])c1: O, 1542.2

C=Cc1cccc(C=CCNC(C)=O)c1

C=Cc1cccc(C=CC[N-]C(C)=O)c1: N, 1472.7
C=Cc1cccc(C=CCNC([CH2-])=O)c1: C, 1546.8

C=Cc1cccc(C=CCS(C)(=O)=O)c1

C=Cc1cccc(C=C[CH-]S(C)(=O)=O)c1: C, 1440.5
C=Cc1cccc(C=CCS([CH2-])(=O)=O)c1: C, 1518.2